A molecule relaxed and distorted: calculated positions (Å); atoms in the order of the SMILES, hydrogens last

CSCC(=N)c1ccc([N+](=O)[O-])cc1

Relaxed:
Positions:
C1 -3.468 -1.442 -1.745
S2 -3.307 -2.055 -0.058
C3 -1.588 -1.627 0.235
C4 -1.317 -0.143 0.436
N5 -2.218 0.739 0.609
C6 0.108 0.288 0.430
C7 0.405 1.652 0.329
C8 1.718 2.090 0.326
C9 2.733 1.148 0.435
N10 4.128 1.605 0.436
O11 5.002 0.756 0.539
O12 4.331 2.806 0.333
C13 2.477 -0.206 0.542
C14 1.153 -0.632 0.534
H15 -2.765 -1.952 -2.401
H16 -4.481 -1.666 -2.067
H17 -3.307 -0.367 -1.791
H18 -0.982 -2.007 -0.589
H19 -1.286 -2.176 1.129
H20 -3.137 0.291 0.591
H21 -0.411 2.353 0.254
H22 1.967 3.136 0.244
H23 3.295 -0.902 0.629
H24 0.950 -1.689 0.619

12.1 kcal/mol higher:
Positions:
C1 -3.460 -1.475 -1.706
S2 -3.329 -2.014 -0.072
C3 -1.598 -1.592 0.231
C4 -1.321 -0.140 0.458
N5 -2.198 0.772 0.630
C6 0.132 0.327 0.419
C7 0.387 1.633 0.335
C8 1.742 2.079 0.348
C9 2.705 1.172 0.437
N10 4.142 1.649 0.436
O11 4.994 0.729 0.547
O12 4.349 2.814 0.352
C13 2.492 -0.230 0.532
C14 1.170 -0.627 0.532
H15 -2.735 -1.966 -2.384
H16 -4.476 -1.674 -2.065
H17 -3.299 -0.365 -1.794
H18 -1.000 -2.038 -0.577
H19 -1.312 -2.179 1.120
H20 -3.125 0.284 0.620
H21 -0.458 2.362 0.243
H22 1.990 3.157 0.266
H23 3.282 -0.913 0.655
H24 0.962 -1.677 0.652